Enthalpies of isomers of C2H4N4O2, calculated (gas phase, 298.15 K, ±1.5 kJ/mol)

isomer	enthalpy above the lowest of these (kJ/mol)
ONCc1nnno1	207
OCOc1nn[nH]n1	0